Bond dissociation enthalpies, calculated (gas phase, 298.15 K, machine-learned potential, ±0.02 eV):

**NC(=O)c1ccc(-c2ccccc2)nc1**

bond	radicals formed	bond dissociation enthalpy (eV)
C-C	NC(=O)c1cc[c]nc1 + phenyl radical, [c]1ccccc1	4.980
C-H	NC(=O)c1ccc(-c2cc[c]cc2)nc1 + hydrogen atom, [H]	4.896
C-H	NC(=O)c1ccc(-c2c[c]ccc2)nc1 + hydrogen atom, [H]	4.884
C-H	NC(=O)c1c[c]c(-c2ccccc2)nc1 + hydrogen atom, [H]	4.851
C-H	NC(=O)c1ccc(-c2[c]cccc2)nc1 + hydrogen atom, [H]	4.832
C-H	NC(=O)c1[c]cc(-c2ccccc2)nc1 + hydrogen atom, [H]	4.808
N-H	[NH]C(=O)c1ccc(-c2ccccc2)nc1 + hydrogen atom, [H]	4.806
C-H	NC(=O)c1[c]nc(-c2ccccc2)cc1 + hydrogen atom, [H]	4.519
C-C	N[C]=O + [c]1ccc(-c2ccccc2)nc1	4.401
C-N	amino radical, [NH2] + O=[C]c1ccc(-c2ccccc2)nc1	4.274

**CC(=O)NCOc1cccc(Br)c1**

bond	radicals formed	bond dissociation enthalpy (eV)
C-H	CC(=O)NCOc1[c]c(Br)ccc1 + hydrogen atom, [H]	5.023
C-H	CC(=O)NCOc1cc[c]c(Br)c1 + hydrogen atom, [H]	4.985
C-H	CC(=O)NCOc1[c]ccc(Br)c1 + hydrogen atom, [H]	4.959
C-H	CC(=O)NCOc1c[c]cc(Br)c1 + hydrogen atom, [H]	4.885
N-H	CC(=O)[N]COc1cccc(Br)c1 + hydrogen atom, [H]	4.739
C-O	CC(=O)NC[O] + Brc1c[c]ccc1	4.431
C-H	[CH2]C(=O)NCOc1cccc(Br)c1 + hydrogen atom, [H]	4.278
C-N	CC([NH])=O + [CH2]Oc1cccc(Br)c1	4.208
C-N	acetyl radical, C[C]=O + [NH]COc1cccc(Br)c1	4.205
C-H	CC(=O)N[CH]Oc1cccc(Br)c1 + hydrogen atom, [H]	4.160
C-C	methyl radical, [CH3] + O=[C]NCOc1cccc(Br)c1	3.887
C-Br	CC(=O)NCOc1c[c]ccc1 + bromine atom, [Br]	3.559
C-O	[CH2]NC(C)=O + [O]c1cccc(Br)c1	2.803

**COC(=O)N1CCOC(C#N)C1**

bond	radicals formed	bond dissociation enthalpy (eV)
C-C	COC(=O)N1C[CH]OCC1 + [C]#N	4.962
C-H	[CH2]OC(=O)N1CCOC(C#N)C1 + hydrogen atom, [H]	4.353
C-O	methoxy radical, C[O] + N#CC1CN([C]=O)CCO1	4.306
C-H	COC(=O)N1C[CH]OC(C#N)C1 + hydrogen atom, [H]	4.291
C-N	CO[C]=O + N#CC1C[N]CCO1	4.222
C-H	COC(=O)N1[CH]C(C#N)OCC1 + hydrogen atom, [H]	4.107
C-H	COC(=O)N1[CH]COC(C#N)C1 + hydrogen atom, [H]	4.106
C-H	COC(=O)N1CCO[C](C#N)C1 + hydrogen atom, [H]	3.878
C-O	methyl radical, [CH3] + N#CC1CN(C([O])=O)CCO1	3.778

**CNc1cccc(NC(C)=O)c1**

bond	radicals formed	bond dissociation enthalpy (eV)
C-H	CNc1cc[c]c(NC(C)=O)c1 + hydrogen atom, [H]	4.948
C-H	CNc1[c]ccc(NC(C)=O)c1 + hydrogen atom, [H]	4.922
C-H	CNc1[c]c(NC(C)=O)ccc1 + hydrogen atom, [H]	4.896
C-H	CNc1c[c]cc(NC(C)=O)c1 + hydrogen atom, [H]	4.879
C-N	CNc1c[c]ccc1 + CC([NH])=O	4.774
C-N	C[NH] + CC(=O)Nc1c[c]ccc1	4.391
C-H	[CH2]C(=O)Nc1cccc(NC)c1 + hydrogen atom, [H]	4.242
N-H	CNc1cccc([N]C(C)=O)c1 + hydrogen atom, [H]	4.145
C-H	[CH2]Nc1cccc(NC(C)=O)c1 + hydrogen atom, [H]	3.963
N-H	C[N]c1cccc(NC(C)=O)c1 + hydrogen atom, [H]	3.855
C-C	CNc1cccc(N[C]=O)c1 + methyl radical, [CH3]	3.795
C-N	CNc1cccc([NH])c1 + acetyl radical, C[C]=O	3.601
C-N	methyl radical, [CH3] + CC(=O)Nc1cccc([NH])c1	3.154